**Conformers (computed, gas phase, atoms numbered as in the SMILES, hydrogens last, machine-learned potential, ±0.1 kcal/mol)**

CSC1=C[C@H](CC(=O)O)C1

{"conformer": "1", "shape": "C1-S2-C3-C4 0°; C4-C5-C6-C7 70°; C5-C6-C7-O8 1°; C6-C7-O9-H18 -180°", "relative_energy_kcal_per_mol": 0.00}
{"conformer": "2", "shape": "C1-S2-C3-C4 0°; C4-C5-C6-C7 -171°; C5-C6-C7-O8 0°; C6-C7-O9-H18 -180°", "relative_energy_kcal_per_mol": 0.11}
{"conformer": "3", "shape": "C1-S2-C3-C4 0°; C4-C5-C6-C7 70°; C5-C6-C7-O8 -95°; C6-C7-O9-H18 -177°", "relative_energy_kcal_per_mol": 0.82}
{"conformer": "4", "shape": "C1-S2-C3-C4 0°; C4-C5-C6-C7 -39°; C5-C6-C7-O8 96°; C6-C7-O9-H18 178°", "relative_energy_kcal_per_mol": 1.22}
{"conformer": "5", "shape": "C1-S2-C3-C4 -1°; C4-C5-C6-C7 -172°; C5-C6-C7-O8 -177°; C6-C7-O9-H18 180°", "relative_energy_kcal_per_mol": 1.48}

CSC1=C[C@H](O)C1

{"conformer": "1", "shape": "C1-S2-C3-C4 -1°; C4-C5-O6-H13 -42°", "relative_energy_kcal_per_mol": 0.00}
{"conformer": "2", "shape": "C1-S2-C3-C4 1°; C4-C5-O6-H13 176°", "relative_energy_kcal_per_mol": 1.14}
{"conformer": "3", "shape": "C1-S2-C3-C4 1°; C4-C5-O6-H13 76°", "relative_energy_kcal_per_mol": 1.37}
{"conformer": "4", "shape": "C1-S2-C3-C4 160°; C4-C5-O6-H13 -40°", "relative_energy_kcal_per_mol": 1.62}
{"conformer": "5", "shape": "C1-S2-C3-C4 156°; C4-C5-O6-H13 176°", "relative_energy_kcal_per_mol": 2.77}

CSC1=C[C@H](S)C1

{"conformer": "1", "shape": "C1-S2-C3-C4 0°; C4-C5-S6-H13 -46°", "relative_energy_kcal_per_mol": 0.00}
{"conformer": "2", "shape": "C1-S2-C3-C4 1°; C4-C5-S6-H13 180°", "relative_energy_kcal_per_mol": 0.59}
{"conformer": "3", "shape": "C1-S2-C3-C4 1°; C4-C5-S6-H13 75°", "relative_energy_kcal_per_mol": 0.91}
{"conformer": "4", "shape": "C1-S2-C3-C4 158°; C4-C5-S6-H13 -45°", "relative_energy_kcal_per_mol": 1.66}
{"conformer": "5", "shape": "C1-S2-C3-C4 159°; C4-C5-S6-H13 178°", "relative_energy_kcal_per_mol": 2.26}

CSC1=C[C@H](c2ccc([N+](=O)[O-])cc2)C1

{"conformer": "1", "shape": "C1-S2-C3-C4 0°; C4-C5-C6-C7 -39°; C8-C9-N10-O11 -180°", "relative_energy_kcal_per_mol": 0.00}
{"conformer": "2", "shape": "C1-S2-C3-C4 160°; C4-C5-C6-C7 -36°; C8-C9-N10-O11 -179°", "relative_energy_kcal_per_mol": 1.71}
{"conformer": "3", "shape": "C1-S2-C3-C4 162°; C4-C5-C6-C7 -28°; C8-C9-N10-O11 179°", "relative_energy_kcal_per_mol": 1.75}
{"conformer": "4", "shape": "C1-S2-C3-C4 -160°; C4-C5-C6-C7 139°; C8-C9-N10-O11 -1°", "relative_energy_kcal_per_mol": 1.96}

CSC1=C[C@H](c2cccs2)C1

{"conformer": "1", "shape": "C1-S2-C3-C4 0°; C4-C5-C6-C7 147°", "relative_energy_kcal_per_mol": 0.00}
{"conformer": "2", "shape": "C1-S2-C3-C4 0°; C4-C5-C6-C7 -18°", "relative_energy_kcal_per_mol": 0.37}
{"conformer": "3", "shape": "C1-S2-C3-C4 1°; C4-C5-C6-C7 -149°", "relative_energy_kcal_per_mol": 1.58}
{"conformer": "4", "shape": "C1-S2-C3-C4 158°; C4-C5-C6-C7 152°", "relative_energy_kcal_per_mol": 1.61}

CS[C@H]1C=C(C#N)C1

{"conformer": "1", "shape": "C1-S2-C3-C4 -46°", "relative_energy_kcal_per_mol": 0.00}
{"conformer": "2", "shape": "C1-S2-C3-C4 -176°", "relative_energy_kcal_per_mol": 0.44}